Reaction enthalpies from bond strengths, computed (isolated molecules, 298.15 K, bond dissociation enthalpies in kJ/mol, from a machine-learned potential, ±2 kJ/mol)

CCc1csc(C(F)(F)F)n1 + hydrogen chloride (Cl) → CC(Cl)c1csc(C(F)(F)F)n1 + hydrogen ([H][H]): ΔH 62 kJ/mol
  broken: C-H in CCc1csc(C(F)(F)F)n1 370, Cl-H in hydrogen chloride (Cl) 431
  formed: C-Cl in CC(Cl)c1csc(C(F)(F)F)n1 304, H-H in hydrogen ([H][H]) 435

C[N+](C)([O-])CC[SiH3] + hydrogen ([H][H]) → C[SiH3] + C[N+](C)(C)[O-]: ΔH -23 kJ/mol
  broken: C-C in C[N+](C)([O-])CC[SiH3] 391, H-H in hydrogen ([H][H]) 435
  formed: C-H in C[SiH3] 425, C-H in C[N+](C)(C)[O-] 424